## Computed conformers (isolated molecules, atoms numbered as in the SMILES, hydrogens last, ±0.004 eV)

### CC(C)c1cccc(N(C)C)c1

| conformer | shape | ΔE (eV) |
| --- | --- | --- |
| 1 | C1-C2-C4-C5 116°; C7-C8-N9-C10 18° | 0.000 |
| 2 | C1-C2-C4-C5 -62°; C7-C8-N9-C10 -161° | 0.000 |
| 3 | C1-C2-C4-C5 112°; C7-C8-N9-C10 176° | 0.016 |
| 4 | C1-C2-C4-C5 124°; C7-C8-N9-C10 0° | 0.020 |
| 5 | C1-C2-C4-C5 -64°; C7-C8-N9-C10 178° | 0.020 |

### CC(C)c1cccc(N)c1

| conformer | shape | ΔE (eV) |
| --- | --- | --- |
| 1 | C1-C2-C4-C5 120°; C7-C8-N9-H21 -156° | 0.000 |
| 2 | C1-C2-C4-C5 -63°; C7-C8-N9-H21 -156° | 0.000 |

### CC(C)c1cccc([S@@](C)=O)c1

| conformer | shape | ΔE (eV) |
| --- | --- | --- |
| 1 | C1-C2-C4-C5 118°; C7-C8-S9-C10 78° | 0.000 |
| 2 | C1-C2-C4-C5 62°; C7-C8-S9-C10 78° | 0.011 |
| 3 | C1-C2-C4-C5 118°; C7-C8-S9-C10 -105° | 0.015 |